Enthalpies of isomers (computed, gas phase, 298.15 K)

C13H18N2O (±0.7 kcal/mol):

isomer,enthalpy above the lowest of these (kcal/mol)
CN(C)[C@H]1CC[C@@H](c2ccc(N)cc2)C1=O,38.4
CN(C)[C@H]1CC(=O)N(Cc2ccccc2)C1,29.4
CC(=O)N1CCN(Cc2ccccc2)CC1,28.6
CNc1cccc(NC(=O)C2CCCC2)c1,19.7
NC(=O)C1CCN(Cc2ccccc2)CC1,18.5
CC(C)c1cc2c(c(C(N)=O)n1)CCCC2,0.0

C5H5BrN2 (±0.4 kcal/mol):

isomer,enthalpy above the lowest of these (kcal/mol)
N#CC[C@H](C#N)CBr,13.6
Cc1nccnc1Br,6.4
Nc1cccnc1Br,0.0

C12H15NOS (±0.7 kcal/mol):

isomer,enthalpy above the lowest of these (kcal/mol)
C=C[C@H](S/C=C\COC)c1ccncc1,52.4
C=C[C@H](S)OC/C=C/c1ccc(N)cc1,36.7
C[S@](=O)C1=CCC[C@H]1c1ccc(N)cc1,27.3
CS[C@H]1CC[C@@H](c2ccc(N)cc2)C1=O,0.0

C10H9F3O3 (±0.3 kcal/mol):

isomer,enthalpy above the lowest of these (kcal/mol)
O[C@H](/C=C\Oc1ccccc1)OC(F)(F)F,0.1
O[C@H](/C=C/Oc1ccccc1)OC(F)(F)F,0.0

C18H31NO (±0.3 kcal/mol):

isomer,enthalpy above the lowest of these (kcal/mol)
CC(C)(C)[C@]12CO[C@@]13C[C@H](CC1CCCCC1)N[C@H]3C2,70.1
CC(C)(C)[C@]12CO[C@]13C[C@H](CC1CCCCC1)N[C@H]3C2,21.8
CC(C)(C)[C@]12CO[C@]13C[C@H](CC1CCCCC1)N[C@@H]3C2,1.2
CC(C)(C)[C@]12CO[C@]13C[C@@H](CC1CCCCC1)N[C@@H]3C2,0.0

C9H13F3O (±0.6 kcal/mol):

isomer,enthalpy above the lowest of these (kcal/mol)
C=C(CO/C=C/C(F)(F)F)C(C)C,42.2
C=C[C@H](C)C[C@@H](C=C)OC(F)(F)F,36.5
FC(F)(F)[C@H]1CCC[C@@H](C2CC2)O1,30.7
O=CC[C@H](CC(F)(F)F)C1CCC1,29.8
CC(C)C/C=C/C(=O)CC(F)(F)F,19.1
CC[C@H]1C=CCC[C@@H]1OC(F)(F)F,14.5
FC(F)(F)[C@H]1CCC[C@@H]2OCC[C@H]12,7.8
CC[C@H]1C[C@@H](C(F)(F)F)CCC1=O,0.0